Effects of one substituent (computed, gas phase, 298.15 K, ±0.6 kcal/mol)

Bond dissociation enthalpy

| substituent | molecule | product | bond dissociation enthalpy (kcal/mol) |
| --- | --- | --- | --- |
| trimethylsilyl | C[Si](C)(C)C(=O)CCC(=O)Br | C[Si](C)(C)C(=O)C[CH]C(=O)Br + [H] | 92.7 |
| methylsulfinyl | CS(=O)C(=O)CCC(=O)Br | CS(=O)C(=O)C[CH]C(=O)Br + [H] | 93.8 |
| dimethylamino | CN(C)C(=O)CCC(=O)Br | CN(C)C(=O)C[CH]C(=O)Br + [H] | 94.0 |
| H | O=CCCC(=O)Br | O=CC[CH]C(=O)Br + [H] | 94.3 |
| ethynyl | C#CC(=O)CCC(=O)Br | C#CC(=O)C[CH]C(=O)Br + [H] | 94.4 |
| methyl | CC(=O)CCC(=O)Br | CC(=O)C[CH]C(=O)Br + [H] | 94.4 |
| trifluoromethyl | O=C(Br)CCC(=O)C(F)(F)F | O=C(Br)[CH]CC(=O)C(F)(F)F + [H] | 95.1 |

| substituent | molecule | product | bond dissociation enthalpy (kcal/mol) |
| --- | --- | --- | --- |
| methylsulfonyl | CS(=O)(=O)CNc1cccc(CN)c1 | CS(=O)(=O)CNc1c[c]cc(CN)c1 + [H] | 112.0 |
| dimethylamino | CN(C)CNc1cccc(CN)c1 | CN(C)CNc1c[c]cc(CN)c1 + [H] | 112.0 |
| aminomethyl | NCCNc1cccc(CN)c1 | NCCNc1c[c]cc(CN)c1 + [H] | 112.1 |
| tert-butyl | CC(C)(C)CNc1cccc(CN)c1 | CC(C)(C)CNc1c[c]cc(CN)c1 + [H] | 112.1 |
| benzyl | NCc1cccc(NCCc2ccccc2)c1 | NCc1c[c]cc(NCCc2ccccc2)c1 + [H] | 112.1 |
| methyl | CCNc1cccc(CN)c1 | CCNc1c[c]cc(CN)c1 + [H] | 112.2 |
| ethyl | CCCNc1cccc(CN)c1 | CCCNc1c[c]cc(CN)c1 + [H] | 112.2 |
| cyclopropyl | NCc1cccc(NCC2CC2)c1 | NCc1c[c]cc(NCC2CC2)c1 + [H] | 112.2 |
| vinyl | C=CCNc1cccc(CN)c1 | C=CCNc1c[c]cc(CN)c1 + [H] | 112.2 |
| H | CNc1cccc(CN)c1 | CNc1c[c]cc(CN)c1 + [H] | 112.2 |
| isopropyl | CC(C)CNc1cccc(CN)c1 | CC(C)CNc1c[c]cc(CN)c1 + [H] | 112.2 |
| acetamido | CC(=O)NCNc1cccc(CN)c1 | CC(=O)NCNc1c[c]cc(CN)c1 + [H] | 112.2 |
| methoxycarbonyl | COC(=O)CNc1cccc(CN)c1 | COC(=O)CNc1c[c]cc(CN)c1 + [H] | 112.2 |
| amino | NCNc1cccc(CN)c1 | NCNc1c[c]cc(CN)c1 + [H] | 112.3 |
| acetyl | CC(=O)CNc1cccc(CN)c1 | CC(=O)CNc1c[c]cc(CN)c1 + [H] | 112.3 |
| methoxy | COCNc1cccc(CN)c1 | COCNc1c[c]cc(CN)c1 + [H] | 112.3 |
| phenyl | NCc1cccc(NCc2ccccc2)c1 | NCc1c[c]cc(NCc2ccccc2)c1 + [H] | 112.3 |
| acetoxy | CC(=O)OCNc1cccc(CN)c1 | CC(=O)OCNc1c[c]cc(CN)c1 + [H] | 112.3 |
| ethynyl | C#CCNc1cccc(CN)c1 | C#CCNc1c[c]cc(CN)c1 + [H] | 112.3 |
| formyl | NCc1cccc(NCC=O)c1 | NCc1c[c]cc(NCC=O)c1 + [H] | 112.4 |
| methylthio | CSCNc1cccc(CN)c1 | CSCNc1c[c]cc(CN)c1 + [H] | 112.4 |
| carboxy | NCc1cccc(NCC(=O)O)c1 | NCc1c[c]cc(NCC(=O)O)c1 + [H] | 112.4 |
| hydroxymethyl | NCc1cccc(NCCO)c1 | NCc1c[c]cc(NCCO)c1 + [H] | 112.4 |
| hydroxy | NCc1cccc(NCO)c1 | NCc1c[c]cc(NCO)c1 + [H] | 112.4 |
| fluoro | NCc1cccc(NCF)c1 | NCc1c[c]cc(NCF)c1 + [H] | 112.5 |
| mercapto | NCc1cccc(NCS)c1 | NCc1c[c]cc(NCS)c1 + [H] | 112.5 |
| trifluoromethyl | NCc1cccc(NCC(F)(F)F)c1 | NCc1c[c]cc(NCC(F)(F)F)c1 + [H] | 112.5 |
| carbamoyl | NCc1cccc(NCC(N)=O)c1 | NCc1c[c]cc(NCC(N)=O)c1 + [H] | 112.6 |
| chloro | NCc1cccc(NCCl)c1 | NCc1c[c]cc(NCCl)c1 + [H] | 112.6 |
| cyano | N#CCNc1cccc(CN)c1 | N#CCNc1c[c]cc(CN)c1 + [H] | 112.6 |
| bromo | NCc1cccc(NCBr)c1 | NCc1c[c]cc(NCBr)c1 + [H] | 112.6 |
| nitro | NCc1cccc(NC[N+](=O)[O-])c1 | NCc1c[c]cc(NC[N+](=O)[O-])c1 + [H] | 112.7 |

Deprotonation enthalpy

| substituent | molecule | product | deprotonation enthalpy (kcal/mol) |
| --- | --- | --- | --- |
| methylsulfonyl | CN(C)CNS(=O)(=O)c1cccc(S(C)(=O)=O)c1 | CN(C)C[N-]S(=O)(=O)c1cccc(S(C)(=O)=O)c1 | 333.0 |
| nitro | CN(C)CNS(=O)(=O)c1cccc([N+](=O)[O-])c1 | CN(C)C[N-]S(=O)(=O)c1cccc([N+](=O)[O-])c1 | 333.3 |
| cyano | CN(C)CNS(=O)(=O)c1cccc(C#N)c1 | CN(C)C[N-]S(=O)(=O)c1cccc(C#N)c1 | 333.4 |
| carbamoyl | CN(C)CNS(=O)(=O)c1cccc(C(N)=O)c1 | CN(C)C[N-]S(=O)(=O)c1cccc(C(N)=O)c1 | 334.0 |
| formyl | CN(C)CNS(=O)(=O)c1cccc(C=O)c1 | CN(C)C[N-]S(=O)(=O)c1cccc(C=O)c1 | 334.5 |
| acetyl | CC(=O)c1cccc(S(=O)(=O)NCN(C)C)c1 | CC(=O)c1cccc(S(=O)(=O)[N-]CN(C)C)c1 | 335.8 |
| trifluoromethyl | CN(C)CNS(=O)(=O)c1cccc(C(F)(F)F)c1 | CN(C)C[N-]S(=O)(=O)c1cccc(C(F)(F)F)c1 | 336.1 |
| bromo | CN(C)CNS(=O)(=O)c1cccc(Br)c1 | CN(C)C[N-]S(=O)(=O)c1cccc(Br)c1 | 336.6 |
| carboxy | CN(C)CNS(=O)(=O)c1cccc(C(=O)O)c1 | CN(C)C[N-]S(=O)(=O)c1cccc(C(=O)O)c1 | 336.6 |
| chloro | CN(C)CNS(=O)(=O)c1cccc(Cl)c1 | CN(C)C[N-]S(=O)(=O)c1cccc(Cl)c1 | 337.1 |
| methoxycarbonyl | COC(=O)c1cccc(S(=O)(=O)NCN(C)C)c1 | COC(=O)c1cccc(S(=O)(=O)[N-]CN(C)C)c1 | 337.5 |
| fluoro | CN(C)CNS(=O)(=O)c1cccc(F)c1 | CN(C)C[N-]S(=O)(=O)c1cccc(F)c1 | 337.6 |
| mercapto | CN(C)CNS(=O)(=O)c1cccc(S)c1 | CN(C)C[N-]S(=O)(=O)c1cccc(S)c1 | 337.6 |
| acetamido | CC(=O)Nc1cccc(S(=O)(=O)NCN(C)C)c1 | CC(=O)Nc1cccc(S(=O)(=O)[N-]CN(C)C)c1 | 338.1 |
| ethynyl | C#Cc1cccc(S(=O)(=O)NCN(C)C)c1 | C#Cc1cccc(S(=O)(=O)[N-]CN(C)C)c1 | 338.3 |
| methylthio | CSc1cccc(S(=O)(=O)NCN(C)C)c1 | CSc1cccc(S(=O)(=O)[N-]CN(C)C)c1 | 339.1 |
| hydroxy | CN(C)CNS(=O)(=O)c1cccc(O)c1 | CN(C)C[N-]S(=O)(=O)c1cccc(O)c1 | 339.4 |
| hydroxymethyl | CN(C)CNS(=O)(=O)c1cccc(CO)c1 | CN(C)C[N-]S(=O)(=O)c1cccc(CO)c1 | 339.4 |
| acetoxy | CC(=O)Oc1cccc(S(=O)(=O)NCN(C)C)c1 | CC(=O)Oc1cccc(S(=O)(=O)[N-]CN(C)C)c1 | 339.7 |
| vinyl | C=Cc1cccc(S(=O)(=O)NCN(C)C)c1 | C=Cc1cccc(S(=O)(=O)[N-]CN(C)C)c1 | 339.9 |
| aminomethyl | CN(C)CNS(=O)(=O)c1cccc(CN)c1 | CN(C)C[N-]S(=O)(=O)c1cccc(CN)c1 | 340.1 |
| methoxy | COc1cccc(S(=O)(=O)NCN(C)C)c1 | COc1cccc(S(=O)(=O)[N-]CN(C)C)c1 | 340.4 |
| tert-butyl | CN(C)CNS(=O)(=O)c1cccc(C(C)(C)C)c1 | CN(C)C[N-]S(=O)(=O)c1cccc(C(C)(C)C)c1 | 340.8 |
| H | CN(C)CNS(=O)(=O)c1ccccc1 | CN(C)C[N-]S(=O)(=O)c1ccccc1 | 340.9 |
| isopropyl | CC(C)c1cccc(S(=O)(=O)NCN(C)C)c1 | CC(C)c1cccc(S(=O)(=O)[N-]CN(C)C)c1 | 341.0 |
| cyclopropyl | CN(C)CNS(=O)(=O)c1cccc(C2CC2)c1 | CN(C)C[N-]S(=O)(=O)c1cccc(C2CC2)c1 | 341.2 |
| ethyl | CCc1cccc(S(=O)(=O)NCN(C)C)c1 | CCc1cccc(S(=O)(=O)[N-]CN(C)C)c1 | 341.4 |
| methyl | Cc1cccc(S(=O)(=O)NCN(C)C)c1 | Cc1cccc(S(=O)(=O)[N-]CN(C)C)c1 | 341.5 |
| amino | CN(C)CNS(=O)(=O)c1cccc(N)c1 | CN(C)C[N-]S(=O)(=O)c1cccc(N)c1 | 342.4 |
| dimethylamino | CN(C)CNS(=O)(=O)c1cccc(N(C)C)c1 | CN(C)C[N-]S(=O)(=O)c1cccc(N(C)C)c1 | 342.8 |